## Computed conformers (isolated molecules, atoms numbered as in the SMILES, hydrogens last, machine-learned potential, ±0.1 kcal/mol)

### CC(=O)N[C@H]1NC(=O)[C@H]1C=O

conformer: shape, relative energy (kcal/mol)
- 1: C1-C2-N4-C5 -178°; C2-N4-C5-N6 69°; C7-C9-C10-O11 106°; hydrogen bond N4-H···O11 2.00 Å, 0.00
- 2: C1-C2-N4-C5 -176°; C2-N4-C5-N6 69°; C7-C9-C10-O11 107°; hydrogen bond N4-H···O11 2.00 Å, 0.01
- 3: C1-C2-N4-C5 -179°; C2-N4-C5-N6 68°; C7-C9-C10-O11 107°; hydrogen bond N4-H···O11 2.00 Å, 0.03
- 4: C1-C2-N4-C5 -176°; C2-N4-C5-N6 67°; C7-C9-C10-O11 106°; hydrogen bond N4-H···O11 2.00 Å, 0.18

### CC(=O)N[C@H]1NC(=O)[C@H]1CCO

- 1: C1-C2-N4-C5 175°; C2-N4-C5-N6 59°; C7-C9-C10-C11 -176°; C9-C10-C11-O12 -65°; C10-C11-O12-H24 178°; hydrogen bond N4-H···O12 2.00 Å, 0.00
- 2: C1-C2-N4-C5 -176°; C2-N4-C5-N6 112°; C7-C9-C10-C11 18°; C9-C10-C11-O12 66°; C10-C11-O12-H24 -160°; hydrogen bond N4-H···O12 1.96 Å, 0.30
- 3: C1-C2-N4-C5 179°; C2-N4-C5-N6 121°; C7-C9-C10-C11 17°; C9-C10-C11-O12 65°; C10-C11-O12-H24 -159°; hydrogen bond N4-H···O12 1.97 Å, 0.31
- 4: C1-C2-N4-C5 173°; C2-N4-C5-N6 168°; C7-C9-C10-C11 -68°; C9-C10-C11-O12 73°; C10-C11-O12-H24 -63°; hydrogen bond O12-H···O8 1.98 Å, 0.77
- 5: C1-C2-N4-C5 177°; C2-N4-C5-N6 160°; C7-C9-C10-C11 -68°; C9-C10-C11-O12 73°; C10-C11-O12-H24 -62°; hydrogen bond O12-H···O8 1.98 Å, 0.88

### CC(=O)N[C@H]1NC(=O)[C@H]1Cl

- 1: C1-C2-N4-C5 -174°; C2-N4-C5-N6 69°, 0.00
- 2: C1-C2-N4-C5 2°; C2-N4-C5-N6 112°, 4.41

### CC(=O)N[C@H]1NC(=O)[C@@H]1Cl

- 1: C1-C2-N4-C5 -175°; C2-N4-C5-N6 70°, 0.00
- 2: C1-C2-N4-C5 176°; C2-N4-C5-N6 -59°, 1.11
- 3: C1-C2-N4-C5 -179°; C2-N4-C5-N6 -60°, 1.16
- 4: C1-C2-N4-C5 -10°; C2-N4-C5-N6 157°, 2.32